Calculated positions (Å), a relaxed molecule. Atoms in the order of the SMILES, hydrogens last

atom	x (Å)	y (Å)	z (Å)
C1	3.138	-1.464	1.996
C2	3.043	-0.969	0.765
C3	1.805	-0.366	0.164
O4	1.649	-1.007	-1.108
C5	0.842	-0.413	-2.002
C6	0.113	0.700	-1.846
C7	-0.679	1.165	-2.993
O8	-0.750	0.633	-4.075
O9	-1.338	2.297	-2.683
C10	-2.141	2.821	-3.745
C11	0.576	-0.525	1.021
C12	0.201	0.494	1.893
C13	-0.900	0.342	2.725
C14	-1.637	-0.841	2.678
C15	-2.772	-1.008	3.539
N16	-3.685	-1.143	4.240
C17	-1.271	-1.864	1.801
C18	-0.165	-1.704	0.981
H19	4.074	-1.862	2.357
H20	2.293	-1.485	2.670
H21	3.904	-0.962	0.107
H22	1.983	0.699	-0.016
H23	0.827	-0.948	-2.941
H24	0.056	1.268	-0.933
H25	-1.526	3.035	-4.615
H26	-2.583	3.729	-3.353
H27	-2.912	2.106	-4.022
H28	0.773	1.413	1.924
H29	-1.193	1.130	3.402
H30	-1.851	-2.775	1.771
H31	0.126	-2.492	0.301

Bonds of each atom but hydrogen, with their lengths:
C1: C2 1.330, H19 1.079, H20 1.081
C2: C1 1.330, C3 1.502, H21 1.084
C3: C2 1.502, O4 1.433, C11 1.507, H22 1.095
O4: C3 1.433, C5 1.343
C5: O4 1.343, C6 1.340, H23 1.081
C6: C5 1.340, C7 1.469, H24 1.077
C7: C6 1.469, O8 1.208, O9 1.346
O8: C7 1.208
O9: C7 1.346, C10 1.431
C10: O9 1.431, H25 1.087, H26 1.083, H27 1.087
C11: C3 1.507, C12 1.393, C18 1.393
C12: C11 1.393, C13 1.388, H28 1.083
C13: C12 1.388, C14 1.395, H29 1.079
C14: C13 1.395, C15 1.434, C17 1.396
C15: C14 1.434, N16 1.159
N16: C15 1.159
C17: C14 1.396, C18 1.386, H30 1.080
C18: C11 1.393, C17 1.386, H31 1.081

Double bonds: C1=C2, C5=C6, C7=O8
Triple bond: C15#N16
Aromatic bonds: C11:C12, C11:C18, C12:C13, C13:C14, C14:C17, C17:C18

SMILES: C=C[C@@H](O/C=C/C(=O)OC)c1ccc(C#N)cc1